Isomers (computed, isolated molecules, 298.15 K, machine-learned potential, ±1 kJ/mol)

**C9H15NOS**

| isomer | ΔH relative to the lowest isomer listed (kJ/mol) |
| --- | --- |
| CC(=O)N1SC[C@H]2CCCC[C@H]21 | 0.0 |
| CC(=O)N1SC[C@H]2CCCC[C@@H]21 | 0.2 |

**C15H24N2OS**

| isomer | ΔH relative to the lowest isomer listed (kJ/mol) |
| --- | --- |
| CC(C)(C)[C@H]1CC[C@H]2S[C@H](Nc3ccoc3)C[C@@H]2N1 | 26.8 |
| CC(C)(C)[C@H]1CC[C@@H]2S[C@H](Nc3ccoc3)C[C@H]2N1 | 0.0 |
| CC(C)(C)[C@H]1CC[C@H]2S[C@@H](Nc3ccoc3)C[C@@H]2N1 | 22.7 |
| CC(C)(C)[C@H]1CC[C@H]2S[C@H](Nc3ccoc3)C[C@H]2N1 | 4.9 |

**C8H13ClFNO2S**

| isomer | ΔH relative to the lowest isomer listed (kJ/mol) |
| --- | --- |
| CC[C@]1(C(=O)O)SCN[C@@](F)(Cl)[C@@H]1C | 11.8 |
| CC[C@]1(C(=O)O)SCN[C@@](F)(Cl)[C@H]1C | 3.8 |
| CC[C@]1(C(=O)O)SCN[C@](F)(Cl)[C@@H]1C | 0.0 |
| CC[C@]1(C(=O)O)SCN[C@](F)(Cl)[C@H]1C | 5.5 |